Conformers (calculated, isolated molecules, atoms numbered as in the SMILES, hydrogens last, ±0.1 kcal/mol)

CC(C)c1cccc(-c2ccccc2)n1:

conformer	shape	relative energy (kcal/mol)
1	C1-C2-C4-C5 -121°; C7-C8-C9-C10 -23°	0.00
2	C1-C2-C4-C5 -63°; C7-C8-C9-C10 151°	0.95

C[Si](C)(C)C[C@H](N)C(=O)O:

conformer	shape	relative energy (kcal/mol)
1	C1-Si2-C5-C6 83°; Si2-C5-C6-N7 -57°; C5-C6-N7-H23 -65°; C5-C6-C8-O9 101°; C6-C8-O10-H25 177°	0.00
2	C1-Si2-C5-C6 158°; Si2-C5-C6-N7 -179°; C5-C6-N7-H23 31°; C5-C6-C8-O9 -78°; C6-C8-O10-H25 5°; hydrogen bond O10-H···N7 1.91 Å	0.14
3	C1-Si2-C5-C6 -99°; Si2-C5-C6-N7 -171°; C5-C6-N7-H23 -29°; C5-C6-C8-O9 -41°; C6-C8-O10-H25 -3°; hydrogen bond O10-H···N7 1.88 Å	0.64
4	C1-Si2-C5-C6 62°; Si2-C5-C6-N7 61°; C5-C6-N7-H23 6°; C5-C6-C8-O9 -59°; C6-C8-O10-H25 1°; hydrogen bond O10-H···N7 1.88 Å	1.24
5	C1-Si2-C5-C6 163°; Si2-C5-C6-N7 -173°; C5-C6-N7-H23 178°; C5-C6-C8-O9 79°; C6-C8-O10-H25 178°	1.58

FCCSSCc1ccncc1:

conformer	shape	relative energy (kcal/mol)
1	F1-C2-C3-S4 179°; C2-C3-S4-S5 -69°; C3-S4-S5-C6 -92°; S4-S5-C6-C7 61°; S5-C6-C7-C8 73°	0.00
2	F1-C2-C3-S4 65°; C2-C3-S4-S5 65°; C3-S4-S5-C6 91°; S4-S5-C6-C7 -62°; S5-C6-C7-C8 -74°	0.27
3	F1-C2-C3-S4 58°; C2-C3-S4-S5 56°; C3-S4-S5-C6 -94°; S4-S5-C6-C7 -59°; S5-C6-C7-C8 -77°	0.89
4	F1-C2-C3-S4 67°; C2-C3-S4-S5 -98°; C3-S4-S5-C6 88°; S4-S5-C6-C7 55°; S5-C6-C7-C8 -108°	1.05
5	F1-C2-C3-S4 67°; C2-C3-S4-S5 -172°; C3-S4-S5-C6 92°; S4-S5-C6-C7 -62°; S5-C6-C7-C8 -80°	1.24

COC(=O)[C@H](Cc1ccc(C)cc1)N=O:

conformer	shape	relative energy (kcal/mol)
1	C1-O2-C3-O4 0°; O2-C3-C5-C6 -129°; C3-C5-C6-C7 64°; C5-C6-C7-C8 -94°; C3-C5-N14-O15 122°	0.00
2	C1-O2-C3-O4 -1°; O2-C3-C5-C6 -135°; C3-C5-C6-C7 64°; C5-C6-C7-C8 -97°; C3-C5-N14-O15 -144°	0.17
3	C1-O2-C3-O4 1°; O2-C3-C5-C6 51°; C3-C5-C6-C7 58°; C5-C6-C7-C8 -99°; C3-C5-N14-O15 -142°	0.75
4	C1-O2-C3-O4 2°; O2-C3-C5-C6 117°; C3-C5-C6-C7 -53°; C5-C6-C7-C8 -87°; C3-C5-N14-O15 -106°	1.38
5	C1-O2-C3-O4 -1°; O2-C3-C5-C6 63°; C3-C5-C6-C7 170°; C5-C6-C7-C8 -86°; C3-C5-N14-O15 -128°	1.52

C=C[C@H](S/C=C/CC(=O)O)c1ccc(Cl)cc1:

conformer	shape	relative energy (kcal/mol)
1	C1-C2-C3-S4 -113°; C2-C3-S4-C5 61°; C3-S4-C5-C6 140°; C5-C6-C7-C8 130°; C6-C7-C8-O9 9°	0.00
2	C1-C2-C3-S4 -113°; C2-C3-S4-C5 62°; C3-S4-C5-C6 144°; C5-C6-C7-C8 -125°; C6-C7-C8-O9 -9°	0.25
3	C1-C2-C3-S4 -109°; C2-C3-S4-C5 -173°; C3-S4-C5-C6 -88°; C5-C6-C7-C8 -112°; C6-C7-C8-O9 4°	0.54
4	C1-C2-C3-S4 -107°; C2-C3-S4-C5 60°; C3-S4-C5-C6 83°; C5-C6-C7-C8 111°; C6-C7-C8-O9 -9°	0.72
5	C1-C2-C3-S4 5°; C2-C3-S4-C5 -176°; C3-S4-C5-C6 -92°; C5-C6-C7-C8 -109°; C6-C7-C8-O9 7°	0.73

C=C[C@H](S/C=C\CC(=O)O)c1ccc(Cl)cc1:

conformer	shape	relative energy (kcal/mol)
1	C1-C2-C3-S4 -114°; C2-C3-S4-C5 62°; C3-S4-C5-C6 150°; C5-C6-C7-C8 -150°; C6-C7-C8-O9 -4°	0.00
2	C1-C2-C3-S4 -114°; C2-C3-S4-C5 62°; C3-S4-C5-C6 154°; C5-C6-C7-C8 -154°; C6-C7-C8-O9 -3°	0.02
3	C1-C2-C3-S4 -116°; C2-C3-S4-C5 60°; C3-S4-C5-C6 -161°; C5-C6-C7-C8 156°; C6-C7-C8-O9 6°	0.46
4	C1-C2-C3-S4 3°; C2-C3-S4-C5 66°; C3-S4-C5-C6 -162°; C5-C6-C7-C8 80°; C6-C7-C8-O9 2°	1.11